## Conformers (computed, isolated molecules, atoms numbered as in the SMILES, hydrogens last, ±0.4 kJ/mol)

### COC(=O)CSSCN(C)C

conformer	shape	relative energy (kJ/mol)
1	C1-O2-C3-O4 -1°; O2-C3-C5-S6 163°; C3-C5-S6-S7 -68°; C5-S6-S7-C8 99°; S6-S7-C8-N9 90°	0.00
2	C1-O2-C3-O4 2°; O2-C3-C5-S6 83°; C3-C5-S6-S7 76°; C5-S6-S7-C8 -91°; S6-S7-C8-N9 -90°	0.82
3	C1-O2-C3-O4 2°; O2-C3-C5-S6 46°; C3-C5-S6-S7 90°; C5-S6-S7-C8 -87°; S6-S7-C8-N9 67°	2.52
4	C1-O2-C3-O4 2°; O2-C3-C5-S6 68°; C3-C5-S6-S7 57°; C5-S6-S7-C8 83°; S6-S7-C8-N9 -68°	3.21
5	C1-O2-C3-O4 2°; O2-C3-C5-S6 84°; C3-C5-S6-S7 76°; C5-S6-S7-C8 -91°; S6-S7-C8-N9 165°	4.87

### COC(=O)CSSCS

conformer	shape	relative energy (kJ/mol)
1	C1-O2-C3-O4 2°; O2-C3-C5-S6 91°; C3-C5-S6-S7 80°; C5-S6-S7-C8 -89°; S6-S7-C8-S9 179°	0.00
2	C1-O2-C3-O4 0°; O2-C3-C5-S6 -180°; C3-C5-S6-S7 -72°; C5-S6-S7-C8 96°; S6-S7-C8-S9 175°	1.03
3	C1-O2-C3-O4 3°; O2-C3-C5-S6 90°; C3-C5-S6-S7 86°; C5-S6-S7-C8 -83°; S6-S7-C8-S9 -53°	1.28
4	C1-O2-C3-O4 -1°; O2-C3-C5-S6 -114°; C3-C5-S6-S7 48°; C5-S6-S7-C8 89°; S6-S7-C8-S9 -64°	4.94
5	C1-O2-C3-O4 0°; O2-C3-C5-S6 179°; C3-C5-S6-S7 -89°; C5-S6-S7-C8 95°; S6-S7-C8-S9 -98°	6.19

### COC(=O)CSSCc1ccc(C#N)cc1

conformer	shape	relative energy (kJ/mol)
1	C1-O2-C3-O4 -2°; O2-C3-C5-S6 -92°; C3-C5-S6-S7 -93°; C5-S6-S7-C8 83°; S6-S7-C8-C9 52°	0.00
2	C1-O2-C3-O4 -1°; O2-C3-C5-S6 169°; C3-C5-S6-S7 -73°; C5-S6-S7-C8 94°; S6-S7-C8-C9 59°	0.41
3	C1-O2-C3-O4 0°; O2-C3-C5-S6 166°; C3-C5-S6-S7 -141°; C5-S6-S7-C8 91°; S6-S7-C8-C9 -57°	0.72
4	C1-O2-C3-O4 2°; O2-C3-C5-S6 64°; C3-C5-S6-S7 46°; C5-S6-S7-C8 88°; S6-S7-C8-C9 -56°	1.03
5	C1-O2-C3-O4 0°; O2-C3-C5-S6 125°; C3-C5-S6-S7 -52°; C5-S6-S7-C8 -90°; S6-S7-C8-C9 59°	4.56

### COC(=O)CSSCc1ccc(C(F)(F)F)cc1

conformer	shape	relative energy (kJ/mol)
1	C1-O2-C3-O4 -2°; O2-C3-C5-S6 -93°; C3-C5-S6-S7 -91°; C5-S6-S7-C8 84°; S6-S7-C8-C9 51°	0.00
2	C1-O2-C3-O4 2°; O2-C3-C5-S6 65°; C3-C5-S6-S7 48°; C5-S6-S7-C8 87°; S6-S7-C8-C9 -56°	0.62
3	C1-O2-C3-O4 0°; O2-C3-C5-S6 173°; C3-C5-S6-S7 -144°; C5-S6-S7-C8 91°; S6-S7-C8-C9 -62°	1.00
4	C1-O2-C3-O4 -1°; O2-C3-C5-S6 165°; C3-C5-S6-S7 -71°; C5-S6-S7-C8 94°; S6-S7-C8-C9 60°	1.10
5	C1-O2-C3-O4 2°; O2-C3-C5-S6 85°; C3-C5-S6-S7 72°; C5-S6-S7-C8 -91°; S6-S7-C8-C9 167°	3.70

### COC(=O)CSSCc1ccc(C)cc1

conformer	shape	relative energy (kJ/mol)
1	C1-O2-C3-O4 3°; O2-C3-C5-S6 89°; C3-C5-S6-S7 91°; C5-S6-S7-C8 -84°; S6-S7-C8-C9 -50°	0.00
2	C1-O2-C3-O4 -1°; O2-C3-C5-S6 -175°; C3-C5-S6-S7 150°; C5-S6-S7-C8 -89°; S6-S7-C8-C9 58°	1.03
3	C1-O2-C3-O4 2°; O2-C3-C5-S6 117°; C3-C5-S6-S7 -57°; C5-S6-S7-C8 -88°; S6-S7-C8-C9 59°	1.98
4	C1-O2-C3-O4 1°; O2-C3-C5-S6 -172°; C3-C5-S6-S7 74°; C5-S6-S7-C8 -95°; S6-S7-C8-C9 -59°	2.43
5	C1-O2-C3-O4 2°; O2-C3-C5-S6 84°; C3-C5-S6-S7 73°; C5-S6-S7-C8 -91°; S6-S7-C8-C9 167°	2.85

### COC(=O)CSSCc1ccc(Cl)cc1

conformer	shape	relative energy (kJ/mol)
1	C1-O2-C3-O4 2°; O2-C3-C5-S6 91°; C3-C5-S6-S7 92°; C5-S6-S7-C8 -84°; S6-S7-C8-C9 -51°	0.00
2	C1-O2-C3-O4 2°; O2-C3-C5-S6 60°; C3-C5-S6-S7 46°; C5-S6-S7-C8 87°; S6-S7-C8-C9 -56°	0.13
3	C1-O2-C3-O4 2°; O2-C3-C5-S6 67°; C3-C5-S6-S7 49°; C5-S6-S7-C8 87°; S6-S7-C8-C9 -56°	0.28
4	C1-O2-C3-O4 -1°; O2-C3-C5-S6 -169°; C3-C5-S6-S7 142°; C5-S6-S7-C8 -90°; S6-S7-C8-C9 58°	0.55
5	C1-O2-C3-O4 1°; O2-C3-C5-S6 -167°; C3-C5-S6-S7 72°; C5-S6-S7-C8 -94°; S6-S7-C8-C9 -59°	1.37